Computed bond lengths and angles of CO/C(CO)=N/CSC (isolated molecules, atoms numbered as in the SMILES, hydrogens last)

bond: length (Å)
C1-O2: 1.426
O2-C3: 1.341
C3-C4: 1.510
C4-O5: 1.414
C3=N6: 1.273
N6-C7: 1.444
C7-S8: 1.817
S8-C9: 1.801

angle: value (degrees)
C1-O2-C3: 115.9
O2-C3-C4: 110.8
O2-C3-N6: 120.4
C4-C3-N6: 128.7
C3-C4-O5: 111.0
C3-N6-C7: 119.3
N6-C7-S8: 114.6
C7-S8-C9: 99.1